# Heats of reaction, calculated (gas phase, 298.15 K, ±3 kJ/mol)

reaction: heat of reaction (kJ/mol)
- NCNC(=O)c1cccc(S)c1 + O[N+](=O)[O-] ⇌ NCNC(=O)c1ccc([N+](=O)[O-])c(S)c1 + O: -109.2
- NCNC(=O)c1cccc(S)c1 + ClCl ⇌ NC(Cl)NC(=O)c1cccc(S)c1 + Cl: -127.8
- NCNC(=O)c1cccc(S)c1 + O[N+](=O)[O-] ⇌ NCNC(=O)c1cc(S)ccc1[N+](=O)[O-] + O: -101.1
- NCNC(=O)c1cccc(S)c1 + O ⇌ NCN + O=C(O)c1cccc(S)c1: 25.2